Computed conformers (gas phase, atoms numbered as in the SMILES, hydrogens last, ±0.1 kcal/mol)

**NC(=O)c1nc(C(=O)O)c[nH]1**

{"conformer": "1", "shape": "H12-N1-C2-O3 -180°; N1-C2-C4-N5 0°; N5-C6-C7-O8 -180°; C6-C7-O9-H14 0°; hydrogen bond O9-H···N5 2.13 Å", "relative_energy_kcal_per_mol": 0.00}
{"conformer": "2", "shape": "H12-N1-C2-O3 0°; N1-C2-C4-N5 0°; N5-C6-C7-O8 180°; C6-C7-O9-H14 180°", "relative_energy_kcal_per_mol": 0.51}
{"conformer": "3", "shape": "H12-N1-C2-O3 -179°; N1-C2-C4-N5 0°; N5-C6-C7-O8 0°; C6-C7-O9-H14 -180°", "relative_energy_kcal_per_mol": 0.94}
{"conformer": "4", "shape": "H12-N1-C2-O3 -1°; N1-C2-C4-N5 0°; N5-C6-C7-O8 -1°; C6-C7-O9-H14 -1°", "relative_energy_kcal_per_mol": 8.06}

**NC(=O)c1nc(C2CC2)c[nH]1**

{"conformer": "1", "shape": "H12-N1-C2-O3 -179°; N1-C2-C4-N5 -1°; N5-C6-C7-C8 94°", "relative_energy_kcal_per_mol": 0.00}
{"conformer": "2", "shape": "H12-N1-C2-O3 180°; N1-C2-C4-N5 0°; N5-C6-C7-C8 145°", "relative_energy_kcal_per_mol": 0.32}

**NCc1c[nH]c(Br)n1**

{"conformer": "1", "shape": "H9-N1-C2-C3 -57°; N1-C2-C3-C4 -120°", "relative_energy_kcal_per_mol": 0.00}
{"conformer": "2", "shape": "H9-N1-C2-C3 53°; N1-C2-C3-C4 117°", "relative_energy_kcal_per_mol": 0.74}

**NCc1c[nH]c(C(=O)O)n1**

{"conformer": "1", "shape": "H11-N1-C2-C3 170°; N1-C2-C3-C4 -18°; N5-C6-C7-O8 0°; C6-C7-O9-H17 0°; hydrogen bond O9-H···N10 2.16 Å", "relative_energy_kcal_per_mol": 0.00}
{"conformer": "2", "shape": "H11-N1-C2-C3 -58°; N1-C2-C3-C4 118°; N5-C6-C7-O8 0°; C6-C7-O9-H17 0°; hydrogen bond O9-H···N10 2.17 Å", "relative_energy_kcal_per_mol": 0.20}
{"conformer": "3", "shape": "H11-N1-C2-C3 -173°; N1-C2-C3-C4 -111°; N5-C6-C7-O8 1°; C6-C7-O9-H17 0°; hydrogen bond O9-H···N10 2.17 Å", "relative_energy_kcal_per_mol": 0.82}
{"conformer": "4", "shape": "H11-N1-C2-C3 177°; N1-C2-C3-C4 107°; N5-C6-C7-O8 1°; C6-C7-O9-H17 0°; hydrogen bond O9-H···N10 2.16 Å", "relative_energy_kcal_per_mol": 2.03}
{"conformer": "5", "shape": "H11-N1-C2-C3 -56°; N1-C2-C3-C4 -121°; N5-C6-C7-O8 -1°; C6-C7-O9-H17 180°", "relative_energy_kcal_per_mol": 2.30}

**NCc1c[nH]c(C(F)(F)F)n1**

{"conformer": "1", "shape": "H12-N1-C2-C3 -58°; N1-C2-C3-C4 121°; N5-C6-C7-F8 128°", "relative_energy_kcal_per_mol": 0.00}
{"conformer": "2", "shape": "H12-N1-C2-C3 171°; N1-C2-C3-C4 115°; N5-C6-C7-F8 -7°", "relative_energy_kcal_per_mol": 0.60}

**NCc1c[nH]c(C2CC2)n1**

{"conformer": "1", "shape": "H11-N1-C2-C3 56°; N1-C2-C3-C4 120°; N5-C6-C7-C8 147°", "relative_energy_kcal_per_mol": 0.00}
{"conformer": "2", "shape": "H11-N1-C2-C3 174°; N1-C2-C3-C4 -16°; N5-C6-C7-C8 144°", "relative_energy_kcal_per_mol": 0.68}
{"conformer": "3", "shape": "H11-N1-C2-C3 52°; N1-C2-C3-C4 118°; N5-C6-C7-C8 -142°", "relative_energy_kcal_per_mol": 0.82}
{"conformer": "4", "shape": "H11-N1-C2-C3 -166°; N1-C2-C3-C4 -123°; N5-C6-C7-C8 -158°", "relative_energy_kcal_per_mol": 0.86}